Geometry, computed (isolated molecules, Å, at the energy minimum)

C#C[C@H](C)O[C@@]12NCCCC[C@]1(/C=N\O)CCCN2C, C15H25N3O2

Rotational constants (GHz): 0.539, 0.295, 0.271

45
C#C[C@H](C)O[C@@]12NCCCC[C@]1(/C=N\O)CCCN2C C15H25N3O2
H -1.11 -1.10 3.23
C -0.66 -2.78 2.13
H 0.06 -4.92 2.18
H 1.30 -2.46 0.53
H -1.22 0.40 -2.30
N -1.54 0.36 -0.25
H -3.18 -2.05 2.49
C -1.18 -1.40 2.18
H 3.42 -1.50 -0.00
C 0.26 2.64 -1.76
C 0.93 0.90 0.11
H 1.53 -2.66 -1.20
H 0.97 0.62 -2.01
N 0.11 -1.24 -0.73
H 0.59 3.54 -1.24
H 3.04 0.94 0.55
C 0.60 2.00 1.09
C 2.54 -0.96 -0.37
H -2.84 -1.69 0.79
C -0.92 -2.19 -1.12
H -0.28 1.90 1.71
O 2.40 3.23 0.57
H -0.58 -2.70 -2.03
C -1.25 2.46 -1.59
H 0.48 2.81 -2.82
C -1.72 1.01 -1.54
H 2.17 1.75 -1.42
C 1.37 -1.92 -0.42
H -2.79 0.97 -1.77
N 1.24 3.08 1.35
C -2.66 -1.37 1.81
C -0.24 -0.16 0.13
C 1.12 1.46 -1.32
H -1.85 0.97 0.49
O -0.32 -0.45 1.55
H 2.11 -0.15 1.58
C 2.23 0.21 0.56
H 2.78 -0.60 -1.37
H -1.85 -1.67 -1.34
H -1.58 2.94 -0.67
H 2.75 4.06 0.90
C -0.29 -3.92 2.17
H -3.06 -0.37 1.95
H -1.77 2.97 -2.40
H -1.12 -2.96 -0.37

N#C[C@H](CBr)CC(=O)O, C5H6BrNO2

Rotational constants (GHz): 1.366, 0.751, 0.567

15
N#C[C@H](CBr)CC(=O)O C5H6BrNO2
C 0.59 0.14 2.14
H -1.20 0.19 1.09
N 1.17 0.34 3.12
C -0.52 0.81 -1.41
C 0.38 0.80 -0.20
H 1.38 0.49 -0.50
H -0.60 1.46 -3.15
H -0.54 -2.17 1.39
C -0.19 -1.58 0.55
C -0.16 -0.09 0.91
O 0.04 1.48 -2.43
O -1.61 0.30 -1.47
H -0.81 -1.74 -0.32
Br 1.58 -2.27 0.13
H 0.47 1.83 0.15

COc1c(CN)ccc(Cl)c1/N=C/N1CCCSC1, C13H18ClN3OS

Rotational constants (GHz): 0.457, 0.208, 0.156

37
COc1c(CN)ccc(Cl)c1/N=C/N1CCCSC1 C13H18ClN3OS
N 1.00 -0.31 -0.88
H 2.33 0.33 1.74
C -2.37 1.09 -1.69
H -2.98 1.87 -3.59
H -3.92 0.58 -0.32
N 1.79 -2.03 0.46
C 0.80 -1.40 -0.24
Cl 1.59 0.31 -3.71
S 1.17 -2.04 3.11
H 2.79 -0.59 4.01
C -1.33 0.49 -0.98
H -0.15 -1.93 -0.22
C -2.17 1.42 -3.03
H 3.56 -2.00 3.29
C -0.95 1.19 -3.65
O -1.53 0.12 0.32
H 0.48 -3.41 1.29
H -1.09 0.60 2.24
N -3.58 2.63 -0.24
C 3.08 -0.45 1.86
C 1.42 -2.91 1.53
C 3.07 -1.35 0.63
C -0.97 1.05 1.26
C 0.08 0.61 -2.92
H -0.79 1.45 -4.68
H -1.51 1.99 1.20
H -4.47 2.84 0.19
C -0.08 0.23 -1.59
H 2.19 -3.66 1.65
C -3.68 1.38 -1.02
H -3.36 3.40 -0.86
C 2.80 -1.24 3.14
H 3.25 -0.77 -0.27
H -4.46 1.42 -1.78
H 3.84 -2.12 0.72
H 0.09 1.20 1.06
H 4.05 0.03 1.94

NCCNc1cccc(C=O)c1, C9H12N2O

Rotational constants (GHz): 2.093, 0.430, 0.366

24
NCCNc1cccc(C=O)c1 C9H12N2O
O -4.32 -0.15 -2.29
C 0.71 -0.01 -1.90
H 1.79 -0.01 -2.02
N 2.73 -0.63 2.40
C 0.17 0.19 -0.62
C -2.04 0.01 -1.60
N 1.02 0.41 0.45
H 0.04 -0.72 1.94
C -1.22 0.19 -0.49
H -2.15 -0.33 -3.71
H -3.83 0.18 -0.36
C -3.50 0.01 -1.41
H 1.94 0.01 0.34
H -0.18 1.03 2.05
H 2.17 1.34 2.65
H 2.43 -1.56 2.67
C 0.54 0.25 1.80
H -1.68 0.34 0.48
H 1.35 0.27 3.78
C -1.49 -0.19 -2.87
C 1.72 0.36 2.76
H 3.60 -0.46 2.90
C -0.11 -0.19 -3.00
H 0.34 -0.34 -3.97